Bond dissociation enthalpies (computed, isolated molecules, 298.15 K, ±0.019 eV)

Oc1ccno1

| bond | radicals formed | bond dissociation enthalpy (eV) |
| --- | --- | --- |
| C-O | [OH] + [c]1ccno1 | 5.145 |
| O-H | [O]c1ccno1 + [H] | 3.393 |
| C-H | Oc1[c]cno1 + [H] | 5.327 |
| C-H | Oc1c[c]no1 + [H] | 5.034 |

NCC1CCCS1

| bond | radicals formed | bond dissociation enthalpy (eV) |
| --- | --- | --- |
| C-N | [NH2] + [CH2]C1CCCS1 | 3.717 |
| C-C | [CH2]N + [CH]1CCCS1 | 3.251 |
| N-H | [NH]CC1CCCS1 + [H] | 4.349 |
| C-H | N[CH]C1CCCS1 + [H] | 3.965 |
| C-H | NC[C]1CCCS1 + [H] | 3.964 |
| C-H | NCC1[CH]CCS1 + [H] | 4.277 |
| C-H | NCC1C[CH]CS1 + [H] | 4.252 |
| C-H | NCC1CC[CH]S1 + [H] | 3.984 |

CN1CCN(CN)CC1

| bond | radicals formed | bond dissociation enthalpy (eV) |
| --- | --- | --- |
| C-N | [CH3] + NCN1CC[N]CC1 | 3.512 |
| C-N | CN1CC[N]CC1 + [CH2]N | 3.342 |
| C-N | [CH2]N1CCN(C)CC1 + [NH2] | 3.501 |
| C-H | [CH2]N1CCN(CN)CC1 + [H] | 4.032 |
| C-H | CN1[CH]CN(CN)CC1 + [H] | 4.037 |
| C-H | CN1C[CH]N(CN)CC1 + [H] | 4.017 |
| C-H | CN1CCN([CH]N)CC1 + [H] | 4.010 |
| N-H | CN1CCN(C[NH])CC1 + [H] | 4.389 |

CC(=O)CC=CC#N

| bond | radicals formed | bond dissociation enthalpy (eV) |
| --- | --- | --- |
| C-C | [CH3] + N#CC=CC[C]=O | 3.722 |
| C-C | C[C]=O + [CH2]C=CC#N | 2.892 |
| C-C | [CH2]C(C)=O + [CH]=CC#N | 4.291 |
| C-C | [CH]=CCC(C)=O + [C]#N | 5.787 |
| C-H | [CH2]C(=O)CC=CC#N + [H] | 4.183 |
| C-H | CC(=O)[CH]C=CC#N + [H] | 3.486 |
| C-H | CC(=O)C[C]=CC#N + [H] | 4.814 |
| C-H | CC(=O)CC=[C]C#N + [H] | 4.673 |

c1nc2c(o1)NC2

| bond | radicals formed | bond dissociation enthalpy (eV) |
| --- | --- | --- |
| C-H | [c]1nc2c(o1)NC2 + [H] | 5.076 |
| N-H | c1nc2c(o1)[N]C2 + [H] | 3.564 |
| C-H | [CH]1Nc2ocnc21 + [H] | 4.112 |

CC(CN)CCO

| bond | radicals formed | bond dissociation enthalpy (eV) |
| --- | --- | --- |
| C-C | [CH3] + NC[CH]CCO | 3.796 |
| C-C | C[CH]CCO + [CH2]N | 3.619 |
| C-N | [CH2]C(C)CCO + [NH2] | 3.843 |
| C-C | C[CH]CN + [CH2]CO | 3.961 |
| C-C | [CH2]C(C)CN + [CH2]O | 3.870 |
| C-O | [CH2]CC(C)CN + [OH] | 4.215 |
| C-H | [CH2]C(CN)CCO + [H] | 4.408 |
| C-H | C[C](CN)CCO + [H] | 4.153 |
| C-H | CC([CH]N)CCO + [H] | 4.038 |
| N-H | CC(C[NH])CCO + [H] | 4.338 |
| C-H | CC([CH]CO)CN + [H] | 4.267 |
| C-H | CC(CN)C[CH]O + [H] | 4.049 |
| O-H | CC(CN)CC[O] + [H] | 4.673 |